Computed bond strengths (gas phase, 298.15 K, ±0.6 kcal/mol):

CN=C(Cc1ccc(N)cc1)P(C)C

bond: radicals formed, bond dissociation enthalpy (kcal/mol)
- C-H: CN=C(Cc1c[c]c(N)cc1)P(C)C + [H], 113.0
- C-H: CN=C(Cc1[c]cc(N)cc1)P(C)C + [H], 112.3
- C-N: CN=C(Cc1cc[c]cc1)P(C)C + [NH2], 104.2
- C-H: [CH2]P(C)C(Cc1ccc(N)cc1)=NC + [H], 97.3
- C-C: [CH2]C(=NC)P(C)C + Nc1cc[c]cc1, 94.0
- N-H: CN=C(Cc1ccc([NH])cc1)P(C)C + [H], 90.3
- C-H: [CH2]N=C(Cc1ccc(N)cc1)P(C)C + [H], 85.8
- C-H: CN=C([CH]c1ccc(N)cc1)P(C)C + [H], 83.5
- C-P: CN=C(Cc1ccc(N)cc1)[P]C + [CH3], 71.8
- C-P: CN=[C]Cc1ccc(N)cc1 + C[P]C, 68.6
- C-C: CN=[C]P(C)C + [CH2]c1ccc(N)cc1, 68.6
- C-N: [CH3] + CP(C)C(=[N])Cc1ccc(N)cc1, 66.9

COC(O)(CCF)c1ccc([N+](=O)[O-])cc1

- C-H: COC(O)(CCF)c1c[c]c([N+](=O)[O-])cc1 + [H], 115.5
- C-H: COC(O)(CCF)c1[c]cc([N+](=O)[O-])cc1 + [H], 113.7
- C-F: [CH2]CC(O)(OC)c1ccc([N+](=O)[O-])cc1 + [F], 113.5
- O-H: COC([O])(CCF)c1ccc([N+](=O)[O-])cc1 + [H], 110.2
- C-C: CO[C](O)CCF + O=[N+]([O-])c1cc[c]cc1, 102.8
- C-H: COC(O)([CH]CF)c1ccc([N+](=O)[O-])cc1 + [H], 102.4
- C-H: COC(O)(C[CH]F)c1ccc([N+](=O)[O-])cc1 + [H], 101.3
- C-H: [CH2]OC(O)(CCF)c1ccc([N+](=O)[O-])cc1 + [H], 97.6
- C-C: [CH2]C(O)(OC)c1ccc([N+](=O)[O-])cc1 + [CH2]F, 94.8
- C-O: CO[C](CCF)c1ccc([N+](=O)[O-])cc1 + [OH], 89.9
- C-O: [CH3] + [O]C(O)(CCF)c1ccc([N+](=O)[O-])cc1, 87.3
- C-C: CO[C](O)c1ccc([N+](=O)[O-])cc1 + [CH2]CF, 78.6
- C-O: C[O] + O=[N+]([O-])c1ccc([C](O)CCF)cc1, 77.3
- C-N: COC(O)(CCF)c1cc[c]cc1 + O=[N+][O-], 73.9

CSC(C)F

- C-F: C[CH]SC + [F], 108.1
- C-H: [CH2]C(F)SC + [H], 102.7
- C-H: [CH2]SC(C)F + [H], 95.2
- C-H: CS[C](C)F + [H], 94.9
- C-C: CS[CH]F + [CH3], 88.6
- C-S: [CH3] + CC(F)[S], 74.9
- C-S: C[S] + C[CH]F, 73.8

C=CC1C=CC(C(=O)OC)C=C1

- C-H: [CH]=CC1C=CC(C(=O)OC)C=C1 + [H], 111.2
- C-H: C=CC1C=[C]C(C(=O)OC)C=C1 + [H], 110.7
- C-H: C=CC1[C]=CC(C(=O)OC)C=C1 + [H], 110.3
- C-H: C=[C]C1C=CC(C(=O)OC)C=C1 + [H], 108.9
- C-H: [CH2]OC(=O)C1C=CC(C=C)C=C1 + [H], 99.5
- C-O: C=CC1C=CC([C]=O)C=C1 + C[O], 99.5
- C-O: C=CC1C=CC(C([O])=O)C=C1 + [CH3], 87.5
- C-C: [CH]=C + COC(=O)C1C=C[CH]C=C1, 76.0
- C-H: C=CC1C=C[C](C(=O)OC)C=C1 + [H], 69.8
- C-C: C=CC1C=C[CH]C=C1 + CO[C]=O, 67.8
- C-H: C=C[C]1C=CC(C(=O)OC)C=C1 + [H], 67.7